## Bonds broken and formed (computed, isolated molecules, 298.15 K, bond dissociation enthalpies in kJ/mol, from a machine-learned potential, ±2 kJ/mol)

C=C(C)C1CCOC1=O + BrBr (bromine) → O=C1OCCC1Br + C=C(C)Br
Broken: C-C in C=C(C)C1CCOC1=O 389, Br-Br in BrBr (bromine) 192
Formed: C-Br in O=C1OCCC1Br 262, C-Br in C=C(C)Br 331
ΔH = 581 - 593 = -12 kJ/mol